# Calculated effects of one substituent (gas phase, 298.15 K, from a machine-learned potential, ±0.02 eV)

## Bond dissociation enthalpy

substituent: molecule; product; bond dissociation enthalpy (eV)
carboxy: O=C(O)C1C=CCC1; O=C(O)[C]1C=CCC1 + [H]; 3.394
dihydroxyboryl: OB(O)C1C=CCC1; OB(O)[C]1C=CCC1 + [H]; 3.397
methoxy: COC1C=CCC1; CO[C]1C=CCC1 + [H]; 3.504
cyclopropyl: C1=CC(C2CC2)CC1; C1=C[C](C2CC2)CC1 + [H]; 3.567
chloromethyl: ClCC1C=CCC1; ClC[C]1C=CCC1 + [H]; 3.582

## Deprotonation enthalpy

substituent: molecule; product; deprotonation enthalpy (eV)
chloro: C#Cc1cc(Cl)n[nH]1; C#Cc1cc(Cl)n[n-]1; 14.629
acetamido: C#Cc1cc(NC(C)=O)n[nH]1; C#Cc1cc(NC(C)=O)n[n-]1; 14.714
fluoro: C#Cc1cc(F)n[nH]1; C#Cc1cc(F)n[n-]1; 14.750
tert-butyl: C#Cc1cc(C(C)(C)C)n[nH]1; C#Cc1cc(C(C)(C)C)n[n-]1; 14.966
H: C#Cc1ccn[nH]1; C#Cc1ccn[n-]1; 15.007

## Proton affinity

substituent: molecule; product; proton affinity (eV)
carboxy: O=C(O)c1ccnc(O)c1; O=C(O)c1cc[nH+]c(O)c1; 9.304
4-cyanophenyl: N#Cc1ccc(-c2ccnc(O)c2)cc1; N#Cc1ccc(-c2cc[nH+]c(O)c2)cc1; 9.431
4-fluorophenyl: Oc1cc(-c2ccc(F)cc2)ccn1; Oc1cc(-c2ccc(F)cc2)cc[nH+]1; 9.638
methoxymethyl: COCc1ccnc(O)c1; COCc1cc[nH+]c(O)c1; 9.738
4-methoxyphenyl: COc1ccc(-c2ccnc(O)c2)cc1; COc1ccc(-c2cc[nH+]c(O)c2)cc1; 9.855